**Vibrations, computed (isolated molecules, harmonic)**

N#C[C@](N)(CC(N)=O)C(F)F, C5H7F2N3O:

Frequencies (harmonic, cm-1): 29, 80, 88, 126, 139, 190, 242, 306, 323, 347, 373, 408, 445, 464, 535, 555, 584, 612, 670, 743, 796, 882, 902, 952, 1018, 1087, 1134, 1142, 1161, 1235, 1271, 1298, 1360, 1379, 1415, 1434, 1480, 1636, 1654, 1764, 2281, 3070, 3119, 3135, 3489, 3593, 3601, 3739
Zero-point energy: 83.3 kcal/mol
Entropy at 298.15 K (vibrations below 60 cm^-1 counted as 60): 437.0 J/(mol K)
Rotational constants (GHz): 1.799, 0.744, 0.724

CS(=O)(=O)C/C=C/Oc1ccccc1, C10H12O3S:

Frequencies (harmonic, cm-1): 24, 41, 49, 72, 92, 198, 215, 234, 253, 260, 325, 337, 346, 421, 426, 456, 497, 518, 568, 612, 628, 692, 706, 768, 780, 825, 846, 863, 892, 920, 967, 969, 975, 987, 1003, 1017, 1045, 1070, 1103, 1147, 1169, 1177, 1195, 1215, 1269, 1270, 1306, 1328, 1349, 1357, 1368, 1372, 1454, 1464, 1466, 1492, 1531, 1640, 1648, 1725, 3062, 3070, 3135, 3167, 3169, 3176, 3183, 3190, 3194, 3198, 3208, 3214
Zero-point energy: 128.5 kcal/mol
Entropy at 298.15 K (vibrations below 60 cm^-1 counted as 60): 489.0 J/(mol K)
Rotational constants (GHz): 1.579, 0.271, 0.246

COCNC(=O)NC(F)(F)F, C4H7F3N2O2:

Frequencies (harmonic, cm-1): 32, 44, 85, 106, 118, 165, 220, 270, 346, 393, 396, 440, 481, 529, 552, 593, 613, 696, 750, 785, 883, 947, 976, 1110, 1138, 1162, 1181, 1185, 1209, 1242, 1278, 1349, 1372, 1432, 1481, 1488, 1500, 1503, 1517, 1582, 1793, 3019, 3070, 3085, 3143, 3152, 3618, 3656
Zero-point energy: 82.5 kcal/mol
Entropy at 298.15 K (vibrations below 60 cm^-1 counted as 60): 440.7 J/(mol K)
Rotational constants (GHz): 1.952, 0.642, 0.598

O[C@H](CC(F)(F)F)C(F)F, C4H5F5O:

Frequencies (harmonic, cm-1): 43, 81, 104, 150, 199, 257, 309, 328, 380, 430, 492, 542, 550, 582, 630, 731, 870, 893, 944, 1043, 1106, 1133, 1172, 1179, 1196, 1267, 1291, 1306, 1362, 1374, 1407, 1436, 1476, 1482, 3038, 3088, 3128, 3150, 3849
Zero-point energy: 62.9 kcal/mol
Entropy at 298.15 K (vibrations below 60 cm^-1 counted as 60): 409.3 J/(mol K)
Rotational constants (GHz): 2.248, 0.751, 0.691